**Bond dissociation enthalpy by substituent (computed, gas phase, 298.15 K, ±3 kJ/mol)**

substituent,molecule,product,bond dissociation enthalpy (kJ/mol)
chloromethyl,CP(C)CC(=O)NCCCl,CP(C)CC(=O)N[CH]CCl + [H],387
allyl,C=CCCNC(=O)CP(C)C,C=CC[CH]NC(=O)CP(C)C + [H],387
cyclobutyl,CP(C)CC(=O)NCC1CCC1,CP(C)CC(=O)N[CH]C1CCC1 + [H],389
benzyl,CP(C)CC(=O)NCCc1ccccc1,CP(C)CC(=O)N[CH]Cc1ccccc1 + [H],389
H,CNC(=O)CP(C)C,[CH2]NC(=O)CP(C)C + [H],391
2-hydroxyethyl,CP(C)CC(=O)NCCCO,CP(C)CC(=O)N[CH]CCO + [H],398

substituent,molecule,product,bond dissociation enthalpy (kJ/mol)
vinyl,C=CCCc1cccc(C(=O)OC)c1,C=C[CH]Cc1cccc(C(=O)OC)c1 + [H],358
phenyl,COC(=O)c1cccc(CCc2ccccc2)c1,COC(=O)c1cccc(C[CH]c2ccccc2)c1 + [H],374
acetyl,COC(=O)c1cccc(CCC(C)=O)c1,COC(=O)c1cccc(C[CH]C(C)=O)c1 + [H],386
carboxy,COC(=O)c1cccc(CCC(=O)O)c1,COC(=O)c1cccc(C[CH]C(=O)O)c1 + [H],396
methoxycarbonyl,COC(=O)CCc1cccc(C(=O)OC)c1,COC(=O)[CH]Cc1cccc(C(=O)OC)c1 + [H],399
chloro,COC(=O)c1cccc(CCCl)c1,COC(=O)c1cccc(C[CH]Cl)c1 + [H],410
acetoxy,COC(=O)c1cccc(CCOC(C)=O)c1,COC(=O)c1cccc(C[CH]OC(C)=O)c1 + [H],413
H,CCc1cccc(C(=O)OC)c1,[CH2]Cc1cccc(C(=O)OC)c1 + [H],426